# Reaction enthalpies from bond strengths (computed, isolated molecules, 298.15 K, bond dissociation enthalpies in kJ/mol, from a machine-learned potential, ±2 kJ/mol)

C=CCC(O)(C#N)COC + ammonia (N) -> N#CN + C=CCC(O)COC: ΔH 38 kJ/mol
  broken: C-C in C=CCC(O)(C#N)COC 473, N-H in ammonia (N) 449
  formed: C-N in N#CN 489, C-H in C=CCC(O)COC 395